Bonds broken and formed (calculated, isolated molecules, 298.15 K, bond dissociation enthalpies in kJ/mol, machine-learned potential, ±2 kJ/mol):

ON=Cn1ccnn1 + S -> Sn1ccnn1 + C=NO: ΔH 78 kJ/mol
  broken: N-C in ON=Cn1ccnn1 427, S-H in S 380
  formed: N-S in Sn1ccnn1 289, C-H in C=NO 440